Heats of reaction (computed, gas phase, 298.15 K, machine-learned potential, ±0.8 kcal/mol)

reaction: type | heat of reaction (kcal/mol) | ΔG (kcal/mol)
- O=C1CC(S)CCN1C(F)(F)F + ClCl -> O=C1CC(S)(Cl)CCN1C(F)(F)F + Cl: chlorination of a saturated carbon | -29.2 | -28.1
- O=C1CC(S)CCN1C(F)(F)F + ClCl -> O=C1CC(S)CC(Cl)N1C(F)(F)F + Cl: chlorination of a saturated carbon | -30.5 | -29.5
- OCC1CCC(O)C1 + ClCl -> OCC1CCC(O)(Cl)C1 + Cl: chlorination of a saturated carbon | -33.8 | -33.7
- OCC1CCC(O)C1 + C -> CC1CCC(O)C1 + CO: exchange of groups with methane | 8.0 | 5.0
- CC(=O)OCCc1ccc(C)cc1 + ClCl -> CC(=O)OCCc1ccc(C)c(Cl)c1 + Cl: chlorination of the aromatic ring | -30.3 | -29.0
- CC(=O)OCCc1ccc(C)cc1 + C -> CC + Cc1ccc(CCOC=O)cc1: exchange of groups with methane | 9.9 | 9.6